Enthalpies of isomers, computed (gas phase, 298.15 K, from a machine-learned potential, ±0.9 kJ/mol)

C7H7NO2

isomer: ΔH relative to the lowest isomer listed (kJ/mol)
O=C[C@H]1N[C@@H]1c1ccco1: 0
O=C[C@H]1N[C@H]1c1ccco1: 8

C11H17NO2

CCO[C@H](O)[C@H](CN)c1ccccc1: 0
CCO[C@H](O)[C@@H](CN)c1ccccc1: 1

C6H5FO2

C=C/C=C(\C=O)C(=O)F: 0
C=C/C=C(/C=O)C(=O)F: 2

C10H16O2

CC(=O)CC(=O)/C=C/C(C)(C)C: 0
CC(=O)CC(=O)/C=C\C(C)(C)C: 27